Isomers (computed, isolated molecules, 298.15 K)

C17H18N4O2 (±0.014 eV):

isomer: ΔH relative to the lowest isomer listed (eV)
CO[C@@H]1CCC[C@H]1OCc1nc2ccnnc2c2ncccc12: 0.000
CO[C@@H]1CCC[C@@H]1OCc1nc2ccnnc2c2ncccc12: 0.039

C19H13N3O (±0.04 eV):

O=C(Nc1c2ccccc2cc2cnccc12)c1cccnc1: 0.000
O=C(Nc1cccc2ccnnc12)c1cccc2ccccc12: 0.427
N#Cc1cnc(NCO)c2ccc(C#Cc3ccccc3)cc12: 1.634

C12H15NO2 (±0.011 eV):

CC(=O)N[C@@H]1CC[C@@H]1Oc1ccccc1: 0.000
CC(=O)N[C@@H]1CC[C@H]1Oc1ccccc1: 0.034

C9H11NO2 (±0.01 eV):

CC#C[C@@H]1C=CCC[C@H]1[N+](=O)[O-]: 0.000
CC#C[C@@H]1C=CCC[C@@H]1[N+](=O)[O-]: 0.024

C7H14BrFNP (±0.009 eV):

CP(C)[C@@]1(F)CCC[C@H](Br)N1: 0.000
CP(C)[C@@]1(F)CCC[C@@H](Br)N1: 0.121

C9H13FO3 (±0.02 eV):

C=C[C@@H](CC(C)=O)OC(=O)CCF: 0.000
C=C[C@@H](CF)OC/C=C/CC(=O)O: 0.811
C=C[C@@H](CF)OC/C=C\OC(C)=O: 1.165

C4H8Cl2 (±0.013 eV):

CC[C@@H](Cl)CCl: 0.000
CCCC(Cl)Cl: 0.144

C6H7NO2 (±0.008 eV):

N#CC/C=C/CC(=O)O: 0.000
N#CC/C=C\CC(=O)O: 0.062